Conformers (computed, isolated molecules, atoms numbered as in the SMILES, hydrogens last, machine-learned potential, ±0.4 kJ/mol)

CC(C)(C)[C@@H]1CCCC[C@@H]1Nc1ccc(S(C)(=O)=O)cn1:

conformer  shape                                                                                                                     energy above the lowest (kJ/mol)
1          C1-C2-C5-C6 47°; C9-C10-N11-C12 73°; C10-N11-C12-C13 13°; C14-C15-S16-C17 91°; C2 on C5 equatorial; N11 on C10 axial      0.00
2          C1-C2-C5-C6 47°; C9-C10-N11-C12 75°; C10-N11-C12-C13 9°; C14-C15-S16-C17 -91°; C2 on C5 equatorial; N11 on C10 axial      0.32
3          C1-C2-C5-C6 -73°; C9-C10-N11-C12 85°; C10-N11-C12-C13 -177°; C14-C15-S16-C17 -91°; C2 on C5 equatorial; N11 on C10 axial  0.45
4          C1-C2-C5-C6 -73°; C9-C10-N11-C12 91°; C10-N11-C12-C13 -178°; C14-C15-S16-C17 90°; C2 on C5 equatorial; N11 on C10 axial   0.69
5          C1-C2-C5-C6 170°; C9-C10-N11-C12 102°; C10-N11-C12-C13 178°; C14-C15-S16-C17 90°; C2 on C5 equatorial; N11 on C10 axial   1.05

CC(C)(C)[C@@H]1CCCC[C@H]1Nc1ccc(S(C)(=O)=O)cn1:

conformer  shape                                                                                                                         energy above the lowest (kJ/mol)
1          C1-C2-C5-C6 80°; C9-C10-N11-C12 -82°; C10-N11-C12-C13 170°; C14-C15-S16-C17 90°; C2 on C5 equatorial; N11 on C10 equatorial   0.00
2          C1-C2-C5-C6 -39°; C9-C10-N11-C12 -75°; C10-N11-C12-C13 -15°; C14-C15-S16-C17 89°; C2 on C5 equatorial; N11 on C10 equatorial  1.42
3          C1-C2-C5-C6 -74°; C9-C10-N11-C12 -155°; C10-N11-C12-C13 179°; C14-C15-S16-C17 88°; C2 on C5 axial; N11 on C10 axial           11.28
4          C1-C2-C5-C6 -155°; C9-C10-N11-C12 -158°; C10-N11-C12-C13 -173°; C14-C15-S16-C17 89°; C2 on C5 axial; N11 on C10 axial         11.47
5          C1-C2-C5-C6 174°; C9-C10-N11-C12 -82°; C10-N11-C12-C13 179°; C14-C15-S16-C17 89°                                              11.88

CC(C)(C)[C@@H]1CCCC[C@@H]1OCN1CCCCC1:

conformer  shape                                                                              energy above the lowest (kJ/mol)
1          C1-C2-C5-C6 47°; C9-C10-O11-C12 66°; C10-O11-C12-N13 168°; O11-C12-N13-C14 64°     0.00
2          C1-C2-C5-C6 44°; C9-C10-O11-C12 83°; C10-O11-C12-N13 -173°; O11-C12-N13-C14 70°    3.99
3          C1-C2-C5-C6 169°; C9-C10-O11-C12 97°; C10-O11-C12-N13 -68°; O11-C12-N13-C14 -67°   5.55
4          C1-C2-C5-C6 172°; C9-C10-O11-C12 52°; C10-O11-C12-N13 55°; O11-C12-N13-C14 74°     7.13
5          C1-C2-C5-C6 76°; C9-C10-O11-C12 135°; C10-O11-C12-N13 -162°; O11-C12-N13-C14 -66°  16.65